Heats of reaction, calculated (gas phase, 298.15 K, ±0.7 kcal/mol)

reaction: type; reaction enthalpy (kcal/mol)
- CC(=O)NCC(C)(C)Br + chlorine, ClCl ⇌ CC(=O)NC(Cl)C(C)(C)Br + hydrogen chloride, Cl: chlorination of a saturated carbon; -28.6
- CC(=O)NCC(C)(C)Br + water, O ⇌ acetic acid, CC(=O)O + CC(C)(Br)CN: hydrolysis of the C(=O)-N bond; 6.7
- CC(=O)NCC(C)(C)C#N + chlorine, ClCl ⇌ CC(C)(C#N)CNC(=O)CCl + hydrogen chloride, Cl: chlorination of a saturated carbon; -26.3
- CC(=O)NCC(C)(C)C#N + chlorine, ClCl ⇌ CC(=O)NC(Cl)C(C)(C)C#N + hydrogen chloride, Cl: chlorination of a saturated carbon; -28.6